Calculated bonds broken and formed (isolated molecules, 298.15 K, bond dissociation enthalpies in kcal/mol, ±0.6 kcal/mol)

O=S(=O)(NCCl)c1cccc(CO)c1 + N → NC(Cl)NS(=O)(=O)c1cccc(CO)c1 + [H][H]: ΔH 12.5 kcal/mol
  broken: C-H in O=S(=O)(NCCl)c1cccc(CO)c1 95.7, N-H in N 107.2
  formed: C-N in NC(Cl)NS(=O)(=O)c1cccc(CO)c1 86.3, H-H in [H][H] 104.1